Calculated conformers (gas phase, atoms numbered as in the SMILES, hydrogens last, ±0.4 kJ/mol)

C#CC[C@H](C)CC=O

conformer: shape, relative energy (kJ/mol)
1: C2-C3-C4-C5 63°; C3-C4-C6-C7 -68°; C4-C6-C7-O8 -5°, 0.0
2: C2-C3-C4-C5 -62°; C3-C4-C6-C7 -70°; C4-C6-C7-O8 -4°, 4.0
3: C2-C3-C4-C5 -174°; C3-C4-C6-C7 -169°; C4-C6-C7-O8 -119°, 4.4
4: C2-C3-C4-C5 -177°; C3-C4-C6-C7 62°; C4-C6-C7-O8 -2°, 4.4
5: C2-C3-C4-C5 -62°; C3-C4-C6-C7 -166°; C4-C6-C7-O8 6°, 4.9

C#CC[C@H](CBr)CC=O

1: C2-C3-C4-C5 -170°; C3-C4-C5-Br6 -64°; C3-C4-C7-C8 -167°; C4-C7-C8-O9 3°, 0.0
2: C2-C3-C4-C5 63°; C3-C4-C5-Br6 64°; C3-C4-C7-C8 -165°; C4-C7-C8-O9 2°, 3.0
3: C2-C3-C4-C5 -64°; C3-C4-C5-Br6 174°; C3-C4-C7-C8 63°; C4-C7-C8-O9 -1°, 5.4
4: C2-C3-C4-C5 63°; C3-C4-C5-Br6 66°; C3-C4-C7-C8 -166°; C4-C7-C8-O9 -111°, 8.4
5: C2-C3-C4-C5 -60°; C3-C4-C5-Br6 -65°; C3-C4-C7-C8 -71°; C4-C7-C8-O9 114°, 8.5

C#CC[C@H](CC#CC)CC=O

1: C2-C3-C4-C5 -174°; C3-C4-C5-C6 -62°; C3-C4-C9-C10 -167°; C4-C9-C10-O11 4°, 0.0
2: C2-C3-C4-C5 65°; C3-C4-C5-C6 61°; C3-C4-C9-C10 -68°; C4-C9-C10-O11 -4°, 1.3
3: C2-C3-C4-C5 -61°; C3-C4-C5-C6 -63°; C3-C4-C9-C10 -168°; C4-C9-C10-O11 5°, 1.8
4: C2-C3-C4-C5 65°; C3-C4-C5-C6 61°; C3-C4-C9-C10 -165°; C4-C9-C10-O11 4°, 3.3
5: C2-C3-C4-C5 -175°; C3-C4-C5-C6 62°; C3-C4-C9-C10 -169°; C4-C9-C10-O11 -117°, 6.0

C#CC[C@H](CC)CC=O

1: C2-C3-C4-C5 59°; C3-C4-C5-C6 57°; C3-C4-C7-C8 -69°; C4-C7-C8-O9 -5°, 0.0
2: C2-C3-C4-C5 -175°; C3-C4-C5-C6 69°; C3-C4-C7-C8 -164°; C4-C7-C8-O9 6°, 3.4
3: C2-C3-C4-C5 -174°; C3-C4-C5-C6 179°; C3-C4-C7-C8 66°; C4-C7-C8-O9 -3°, 5.1
4: C2-C3-C4-C5 57°; C3-C4-C5-C6 57°; C3-C4-C7-C8 -67°; C4-C7-C8-O9 124°, 6.7
5: C2-C3-C4-C5 -58°; C3-C4-C5-C6 -62°; C3-C4-C7-C8 -69°; C4-C7-C8-O9 117°, 8.6